Enthalpies of isomers, calculated (gas phase, 298.15 K, from a machine-learned potential, ±1.1 kJ/mol)

C10H10O3S:

| isomer | relative enthalpy (kJ/mol) |
| --- | --- |
| O=C(/C=C(\O)Oc1ccccc1)CS | 0.0 |
| O=C(/C=C(/O)Oc1ccccc1)CS | 59.2 |

C14H16FNO2:

| isomer | relative enthalpy (kJ/mol) |
| --- | --- |
| C=C[C@H](OC/C=C\NC(C)=O)c1ccc(F)cc1 | 0.0 |
| C=C[C@H](OC/C=C/NC(C)=O)c1ccc(F)cc1 | 11.6 |

C9H14N2O:

| isomer | relative enthalpy (kJ/mol) |
| --- | --- |
| CC(C)(C)[C@H]1NC(=O)[C@@H]1CC#N | 0.0 |
| CC(C)(C)[C@H]1NC(=O)[C@H]1CC#N | 18.3 |

C5H11NO2:

| isomer | relative enthalpy (kJ/mol) |
| --- | --- |
| C=CCOCOCN | 135.9 |
| C=C(C)CC(N)(O)O | 0.0 |

C16H17FN6O:

| isomer | relative enthalpy (kJ/mol) |
| --- | --- |
| Oc1ncc(/N=C\[C@H]2CCCN[C@@H]2/N=N/c2ccccn2)cc1F | 13.4 |
| Oc1ncc(/N=C/[C@H]2CCCN[C@H]2/N=N/c2ccccn2)cc1F | 0.0 |
| Oc1ncc(/N=C\[C@H]2CCCN[C@H]2/N=N\c2ccccn2)cc1F | 34.5 |

C10H15N:

| isomer | relative enthalpy (kJ/mol) |
| --- | --- |
| C#CC[C@H](C=C)C[C@@H](N)C=C | 0.3 |
| C#CC[C@H](C=C)C[C@H](N)C=C | 0.0 |

C6H16BrNSi:

| isomer | relative enthalpy (kJ/mol) |
| --- | --- |
| C[Si](C)(C)[C@H](CN)CBr | 6.5 |
| C[Si](C)(C)[C@H](Br)CCN | 0.0 |

C6H12N2O2S:

| isomer | relative enthalpy (kJ/mol) |
| --- | --- |
| CN(C)[C@H]1C(=O)N[C@H]1[S@@](C)=O | 6.9 |
| CN(C)[C@H]1C(=O)N[C@@H]1[S@](C)=O | 0.9 |
| CN(C)[C@H]1C(=O)N[C@H]1[S@](C)=O | 4.2 |
| CN(C)[C@H]1C(=O)N[C@@H]1[S@@](C)=O | 0.0 |